Bond dissociation enthalpy by substituent, calculated (gas phase, 298.15 K, ±0.6 kcal/mol)

| substituent | molecule | product | bond dissociation enthalpy (kcal/mol) |
| --- | --- | --- | --- |
| dimethylamino | CN(C)c1ccc2ccc(C(=O)O)nc2c1 | CN(C)c1[c]c2nc(C(=O)O)ccc2cc1 + [H] | 114.2 |
| isopropyl | CC(C)c1ccc2ccc(C(=O)O)nc2c1 | CC(C)c1[c]c2nc(C(=O)O)ccc2cc1 + [H] | 114.5 |
| cyclopropyl | O=C(O)c1ccc2ccc(C3CC3)cc2n1 | O=C(O)c1ccc2ccc(C3CC3)[c]c2n1 + [H] | 114.8 |
| aminomethyl | NCc1ccc2ccc(C(=O)O)nc2c1 | NCc1[c]c2nc(C(=O)O)ccc2cc1 + [H] | 115.0 |
| hydroxymethyl | O=C(O)c1ccc2ccc(CO)cc2n1 | O=C(O)c1ccc2ccc(CO)[c]c2n1 + [H] | 115.0 |
| vinyl | C=Cc1ccc2ccc(C(=O)O)nc2c1 | C=Cc1[c]c2nc(C(=O)O)ccc2cc1 + [H] | 115.3 |
| formyl | O=Cc1ccc2ccc(C(=O)O)nc2c1 | O=Cc1[c]c2nc(C(=O)O)ccc2cc1 + [H] | 115.7 |
| methoxycarbonyl | COC(=O)c1ccc2ccc(C(=O)O)nc2c1 | COC(=O)c1[c]c2nc(C(=O)O)ccc2cc1 + [H] | 116.0 |

| substituent | molecule | product | bond dissociation enthalpy (kcal/mol) |
| --- | --- | --- | --- |
| methoxy | COc1ccc2nc(Cc3ccccc3)[nH]c2c1 | COc1ccc2c(c1)[N]C(Cc1ccccc1)=N2 + [H] | 93.8 |
| methylthio | CSc1ccc2nc(Cc3ccccc3)[nH]c2c1 | CSc1ccc2c(c1)[N]C(Cc1ccccc1)=N2 + [H] | 94.8 |
| mercapto | Sc1ccc2nc(Cc3ccccc3)[nH]c2c1 | Sc1ccc2c(c1)[N]C(Cc1ccccc1)=N2 + [H] | 95.8 |
| vinyl | C=Cc1ccc2nc(Cc3ccccc3)[nH]c2c1 | C=Cc1ccc2c(c1)[N]C(Cc1ccccc1)=N2 + [H] | 96.3 |
| chloro | Clc1ccc2nc(Cc3ccccc3)[nH]c2c1 | Clc1ccc2c(c1)[N]C(Cc1ccccc1)=N2 + [H] | 98.8 |
| hydroxymethyl | OCc1ccc2nc(Cc3ccccc3)[nH]c2c1 | OCc1ccc2c(c1)[N]C(Cc1ccccc1)=N2 + [H] | 99.0 |
| formyl | O=Cc1ccc2nc(Cc3ccccc3)[nH]c2c1 | O=Cc1ccc2c(c1)[N]C(Cc1ccccc1)=N2 + [H] | 101.3 |
| cyano | N#Cc1ccc2nc(Cc3ccccc3)[nH]c2c1 | N#Cc1ccc2c(c1)[N]C(Cc1ccccc1)=N2 + [H] | 102.1 |

| substituent | molecule | product | bond dissociation enthalpy (kcal/mol) |
| --- | --- | --- | --- |
| methoxycarbonyl | COC(=O)c1ccccc1CO | COC(=O)c1cc[c]cc1CO + [H] | 112.7 |
| formyl | O=Cc1ccccc1CO | O=Cc1cc[c]cc1CO + [H] | 112.7 |
| cyano | N#Cc1ccccc1CO | N#Cc1cc[c]cc1CO + [H] | 112.8 |
| hydroxymethyl | OCc1ccccc1CO | OCc1c[c]ccc1CO + [H] | 112.9 |
| bromo | OCc1ccccc1Br | OCc1c[c]ccc1Br + [H] | 113.0 |
| trifluoromethyl | OCc1ccccc1C(F)(F)F | OCc1c[c]ccc1C(F)(F)F + [H] | 113.0 |
| dimethylamino | CN(C)c1ccccc1CO | CN(C)c1cc[c]cc1CO + [H] | 113.1 |
| methoxy | COc1ccccc1CO | COc1cc[c]cc1CO + [H] | 113.6 |